Calculated reaction enthalpies from bond strengths (isolated molecules, 298.15 K, bond dissociation enthalpies in kcal/mol, ±0.4 kcal/mol)

NC(=O)CC(=O)C(N)=O + Br -> NBr + NC(=O)CC(=O)C=O; broken N-C in NC(=O)CC(=O)C(N)=O 101.0, Br-H in Br 87.2; formed N-Br in NBr 52.1, C-H in NC(=O)CC(=O)C=O 86.8; ΔH 188.2 - 138.9 = 49.3 kcal/mol

NC(=O)COC(F)(F)F + O -> NC(=O)O + COC(F)(F)F; broken C-C in NC(=O)COC(F)(F)F 86.9, O-H in O 118.6; formed C-O in NC(=O)O 109.2, C-H in COC(F)(F)F 100.8; ΔH 205.5 - 210.0 = -4.5 kcal/mol

NC(=O)CS + CCl -> CC(S)C(N)=O + Cl; broken C-H in NC(=O)CS 85.7, C-Cl in CCl 83.6; formed C-C in CC(S)C(N)=O 75.3, H-Cl in Cl 103.0; ΔH 169.3 - 178.3 = -9.0 kcal/mol

NCC(=O)Br + BrBr -> NBr + O=C(Br)CBr; broken N-C in NCC(=O)Br 82.6, Br-Br in BrBr 46.0; formed N-Br in NBr 52.1, C-Br in O=C(Br)CBr 60.9; ΔH 128.6 - 113.0 = 15.6 kcal/mol

NCC(=O)C1CC1 + Cl -> NC(Cl)C(=O)C1CC1 + [H][H]; broken C-H in NCC(=O)C1CC1 76.7, Cl-H in Cl 103.0; formed C-Cl in NC(Cl)C(=O)C1CC1 64.5, H-H in [H][H] 104.1; ΔH 179.7 - 168.6 = 11.1 kcal/mol

NCC(=O)CBr + [H][H] -> N + CC(=O)CBr; broken N-C in NCC(=O)CBr 80.0, H-H in [H][H] 104.1; formed N-H in N 107.2, C-H in CC(=O)CBr 95.9; ΔH 184.1 - 203.1 = -19.0 kcal/mol

NCC(=O)CF + Br -> O=C(CF)CBr + N; broken C-N in NCC(=O)CF 79.6, Br-H in Br 87.2; formed C-Br in O=C(CF)CBr 60.8, N-H in N 107.2; ΔH 166.8 - 168.0 = -1.2 kcal/mol

NCCC(=O)CCl + ClCl -> Cl + NCCC(=O)C(Cl)Cl; broken H-C in NCCC(=O)CCl 89.5, Cl-Cl in ClCl 57.8; formed H-Cl in Cl 103.0, C-Cl in NCCC(=O)C(Cl)Cl 69.4; ΔH 147.3 - 172.4 = -25.1 kcal/mol